Computed conformers of NCC1(CO)CCCCCC1 (gas phase, atoms numbered as in the SMILES, hydrogens last, ±0.4 kJ/mol)

conformer  shape                                                                                                    relative energy (kJ/mol)
1          H12-N1-C2-C3 -173°; N1-C2-C3-C4 65°; C2-C3-C4-O5 -63°; C3-C4-O5-H18 41°; hydrogen bond O5-H···N1 1.95 Å  0.00
2          H12-N1-C2-C3 -167°; N1-C2-C3-C4 63°; C2-C3-C4-O5 -67°; C3-C4-O5-H18 45°; hydrogen bond O5-H···N1 1.96 Å  7.93
3          H12-N1-C2-C3 -178°; N1-C2-C3-C4 53°; C2-C3-C4-O5 55°; C3-C4-O5-H18 -81°                                  13.37
4          H12-N1-C2-C3 -78°; N1-C2-C3-C4 -66°; C2-C3-C4-O5 -65°; C3-C4-O5-H18 -69°                                 14.92
5          H12-N1-C2-C3 -169°; N1-C2-C3-C4 67°; C2-C3-C4-O5 -176°; C3-C4-O5-H18 80°                                 18.55